## Bond dissociation enthalpies of O=C(O)CC(=O)OC(=O)CC1CCC1, computed (isolated molecules, 298.15 K, ±0.6 kcal/mol)

bond: radicals formed | bond dissociation enthalpy (kcal/mol)
C-O: O=[C]CC(=O)OC(=O)CC1CCC1 + hydroxyl radical ([OH]) | 109.6
C-C: O=[C]O + [CH2]C(=O)OC(=O)CC1CCC1 | 87.4
C-C: [CH2]C(=O)O + O=[C]OC(=O)CC1CCC1 | 84.5
C-O: O=[C]CC(=O)O + [O]C(=O)CC1CCC1 | 91.8
C-O: [O]C(=O)CC(=O)O + O=[C]CC1CCC1 | 93.2
C-C: O=[C]OC(=O)CC(=O)O + [CH2]C1CCC1 | 92.3
C-C: [CH2]C(=O)OC(=O)CC(=O)O + [CH]1CCC1 | 87.5
O-H: [O]C(=O)CC(=O)OC(=O)CC1CCC1 + hydrogen atom ([H]) | 111.3
C-H: O=C(O)[CH]C(=O)OC(=O)CC1CCC1 + hydrogen atom ([H]) | 94.5
C-H: O=C(O)CC(=O)OC(=O)[CH]C1CCC1 + hydrogen atom ([H]) | 93.3
C-H: O=C(O)CC(=O)OC(=O)C[C]1CCC1 + hydrogen atom ([H]) | 99.5
C-H: O=C(O)CC(=O)OC(=O)CC1[CH]CC1 + hydrogen atom ([H]) | 100.4
C-H: O=C(O)CC(=O)OC(=O)CC1C[CH]C1 + hydrogen atom ([H]) | 100.1